Reaction enthalpies from bond strengths, calculated (isolated molecules, 298.15 K, bond dissociation enthalpies in kJ/mol, machine-learned potential, ±1.9 kJ/mol)

NC(F)C(=O)OCc1ccccc1 + [H][H] -> O=C(CF)OCc1ccccc1 + N: ΔH -35 kJ/mol
  broken: C-N in NC(F)C(=O)OCc1ccccc1 371, H-H in [H][H] 435
  formed: C-H in O=C(CF)OCc1ccccc1 392, N-H in N 449

CC(C)(N)C#N + ClCl -> CC(C)(Cl)C#N + NCl: ΔH 12 kJ/mol
  broken: C-N in CC(C)(N)C#N 324, Cl-Cl in ClCl 242
  formed: C-Cl in CC(C)(Cl)C#N 298, N-Cl in NCl 256

C=C(C)C(C)N=O + [H][H] -> C=CC + CCN=O: ΔH -24 kJ/mol
  broken: C-C in C=C(C)C(C)N=O 281, H-H in [H][H] 435
  formed: C-H in C=CC 450, C-H in CCN=O 290